## Electron affinities of radicals (calculated, isolated molecules, 298.15 K, machine-learned potential, ±0.5 kcal/mol)

| radical | anion | electron affinity (kcal/mol) |
| --- | --- | --- |
| [CH2]C(=O)CC=NCC=C | C=CCN=CCC([CH2-])=O | 49.0 |
| C=CCN=C[CH]C(C)=O | C=CCN=C[CH-]C(C)=O | 54.1 |